## Calculated bond dissociation enthalpies (isolated molecules, 298.15 K, from a machine-learned potential, ±0.6 kcal/mol)

### COC(=O)c1cccc(C(C)C)c1SC

| bond | radicals formed | bond dissociation enthalpy (kcal/mol) |
| --- | --- | --- |
| C-S | COC(=O)c1cccc(C(C)C)c1[S] + methyl radical, [CH3] | 67.5 |
| C-C | C[CH]c1cccc(C(=O)OC)c1SC + methyl radical, [CH3] | 76.1 |
| C-O | methyl radical, [CH3] + CSc1c(C([O])=O)cccc1C(C)C | 76.3 |
| C-S | COC(=O)c1[c]c(C(C)C)ccc1 + C[S] | 80.8 |
| C-H | COC(=O)c1cccc([C](C)C)c1SC + hydrogen atom, [H] | 91.3 |
| C-H | [CH2]Sc1c(C(=O)OC)cccc1C(C)C + hydrogen atom, [H] | 95.7 |
| C-C | COC(=O)c1ccc[c]c1SC + isopropyl radical, C[CH]C | 96.9 |
| C-O | methoxy radical, C[O] + CSc1c([C]=O)cccc1C(C)C | 97.7 |
| C-H | [CH2]OC(=O)c1cccc(C(C)C)c1SC + hydrogen atom, [H] | 99.4 |
| C-H | [CH2]C(C)c1cccc(C(=O)OC)c1SC + hydrogen atom, [H] | 100.9 |
| C-C | CO[C]=O + CSc1[c]cccc1C(C)C | 101.6 |
| C-H | COC(=O)c1cc[c]c(C(C)C)c1SC + hydrogen atom, [H] | 111.2 |
| C-H | COC(=O)c1c[c]cc(C(C)C)c1SC + hydrogen atom, [H] | 112.7 |
| C-H | COC(=O)c1[c]ccc(C(C)C)c1SC + hydrogen atom, [H] | 113.4 |

### COC(=O)c1cccc(C(F)(F)F)c1Br

| bond | radicals formed | bond dissociation enthalpy (kcal/mol) |
| --- | --- | --- |
| C-Br | COC(=O)c1[c]c(C(F)(F)F)ccc1 + bromine atom, [Br] | 74.9 |
| C-O | methyl radical, [CH3] + [O]C(=O)c1cccc(C(F)(F)F)c1Br | 85.9 |
| C-O | methoxy radical, C[O] + O=[C]c1cccc(C(F)(F)F)c1Br | 97.5 |
| C-H | [CH2]OC(=O)c1cccc(C(F)(F)F)c1Br + hydrogen atom, [H] | 99.8 |
| C-C | CO[C]=O + FC(F)(F)c1ccc[c]c1Br | 102.7 |
| C-C | COC(=O)c1ccc[c]c1Br + F[C](F)F | 107.0 |
| C-H | COC(=O)c1[c]ccc(C(F)(F)F)c1Br + hydrogen atom, [H] | 113.9 |
| C-H | COC(=O)c1cc[c]c(C(F)(F)F)c1Br + hydrogen atom, [H] | 113.9 |
| C-H | COC(=O)c1c[c]cc(C(F)(F)F)c1Br + hydrogen atom, [H] | 114.2 |
| C-F | COC(=O)c1cccc([C](F)F)c1Br + fluorine atom, [F] | 119.8 |